**Vibrations (computed, gas phase, harmonic)**

CC(=O)O/C=C/N(C)CCO, C7H13NO3:

Vibrational wavenumbers, cm⁻¹: 26, 41, 57, 84, 101, 107, 164, 236, 250, 278, 302, 312, 412, 427, 454, 466, 526, 600, 618, 668, 798, 817, 893, 940, 947, 984, 1012, 1071, 1077, 1100, 1120, 1137, 1155, 1218, 1247, 1252, 1281, 1317, 1355, 1364, 1374, 1406, 1412, 1445, 1460, 1481, 1488, 1491, 1503, 1516, 1530, 1724, 1806, 2981, 2984, 3013, 3067, 3094, 3094, 3104, 3142, 3146, 3183, 3189, 3262, 3768
Zero-point energy: 127.1 kcal/mol
Entropy at 298.15 K (vibrations below 60 cm^-1 counted as 60): 473.8 J/(mol K)
Rotational constants (GHz): 3.279, 0.374, 0.354

CC(=O)O/C=C/N(C)CF, C6H10FNO2:

Vibrational wavenumbers, cm⁻¹: 26, 48, 70, 97, 104, 146, 224, 243, 269, 311, 344, 423, 485, 539, 599, 611, 672, 799, 878, 933, 949, 962, 1012, 1070, 1080, 1121, 1144, 1156, 1266, 1279, 1280, 1319, 1386, 1407, 1412, 1417, 1465, 1481, 1488, 1494, 1522, 1530, 1736, 1807, 3017, 3067, 3082, 3096, 3140, 3143, 3149, 3184, 3195, 3259
Zero-point energy: 101.4 kcal/mol
Entropy at 298.15 K (vibrations below 60 cm^-1 counted as 60): 445.7 J/(mol K)
Rotational constants (GHz): 3.365, 0.508, 0.470

CC(=O)O/C=C/N(C)COc1ccccc1, C12H15NO3:

Vibrational wavenumbers, cm⁻¹: 19, 25, 37, 54, 68, 85, 108, 133, 171, 217, 236, 244, 272, 296, 331, 411, 418, 434, 487, 500, 516, 569, 601, 621, 642, 675, 703, 765, 796, 831, 845, 893, 898, 934, 964, 978, 997, 1004, 1012, 1021, 1048, 1070, 1085, 1105, 1121, 1142, 1154, 1171, 1196, 1256, 1263, 1275, 1284, 1318, 1328, 1360, 1380, 1405, 1412, 1422, 1463, 1481, 1488, 1491, 1494, 1521, 1526, 1536, 1635, 1653, 1734, 1805, 3012, 3027, 3066, 3084, 3093, 3136, 3140, 3183, 3184, 3189, 3190, 3205, 3211, 3218, 3260
Zero-point energy: 159.6 kcal/mol
Entropy at 298.15 K (vibrations below 60 cm^-1 counted as 60): 542.1 J/(mol K)
Rotational constants (GHz): 1.237, 0.178, 0.168

CC(=O)O/C=C\N(C)C[N+](=O)[O-], C6H10N2O4:

Vibrational wavenumbers, cm⁻¹: 32, 38, 70, 78, 99, 134, 152, 164, 186, 260, 288, 327, 412, 425, 499, 542, 566, 604, 640, 694, 722, 748, 872, 879, 914, 985, 999, 1038, 1072, 1095, 1113, 1153, 1223, 1252, 1265, 1342, 1349, 1400, 1410, 1415, 1431, 1462, 1478, 1487, 1488, 1491, 1533, 1620, 1741, 1825, 3033, 3063, 3102, 3107, 3132, 3136, 3185, 3190, 3200, 3257
Zero-point energy: 107.8 kcal/mol
Entropy at 298.15 K (vibrations below 60 cm^-1 counted as 60): 476.1 J/(mol K)
Rotational constants (GHz): 1.412, 0.727, 0.541

CC(=O)O/C=C/N(C)Cc1ccc(C#N)cc1, C13H14N2O2:

Vibrational wavenumbers, cm⁻¹: 20, 25, 29, 52, 60, 83, 98, 138, 139, 164, 232, 246, 256, 275, 296, 349, 404, 408, 412, 430, 461, 502, 548, 554, 600, 626, 654, 673, 714, 748, 798, 832, 856, 860, 882, 941, 957, 974, 995, 1003, 1012, 1040, 1070, 1094, 1126, 1137, 1151, 1195, 1217, 1228, 1235, 1250, 1278, 1304, 1317, 1328, 1358, 1371, 1406, 1411, 1442, 1460, 1481, 1488, 1494, 1502, 1517, 1547, 1615, 1661, 1726, 1807, 2281, 2966, 2975, 3064, 3066, 3091, 3138, 3142, 3181, 3182, 3184, 3194, 3209, 3210, 3260
Zero-point energy: 155.4 kcal/mol
Entropy at 298.15 K (vibrations below 60 cm^-1 counted as 60): 558.6 J/(mol K)
Rotational constants (GHz): 2.194, 0.129, 0.129